Conformers, calculated (isolated molecules, atoms numbered as in the SMILES, hydrogens last, ±0.4 kJ/mol)

CS[C@H]1CC[C@@H](c2ccc(F)cc2)CC1

| conformer | shape | relative energy (kJ/mol) |
| --- | --- | --- |
| 1 | C1-S2-C3-C4 172°; C5-C6-C7-C8 180°; S2 on C3 equatorial; C7 on C6 axial | 0.0 |
| 2 | C1-S2-C3-C4 -59°; C5-C6-C7-C8 131°; S2 on C3 equatorial; C7 on C6 axial | 1.0 |
| 3 | C1-S2-C3-C4 67°; C5-C6-C7-C8 -115°; S2 on C3 equatorial; C7 on C6 axial | 5.1 |
| 4 | C1-S2-C3-C4 -64°; C5-C6-C7-C8 64°; S2 on C3 equatorial; C7 on C6 axial | 7.0 |
| 5 | C1-S2-C3-C4 73°; C5-C6-C7-C8 70° | 14.0 |

CS[C@H]1CC[C@H](c2ccc(F)cc2)CC1

| conformer | shape | relative energy (kJ/mol) |
| --- | --- | --- |
| 1 | C1-S2-C3-C4 69°; C5-C6-C7-C8 118°; S2 on C3 equatorial; C7 on C6 equatorial | 0.0 |
| 2 | C1-S2-C3-C4 -64°; C5-C6-C7-C8 118°; S2 on C3 equatorial; C7 on C6 equatorial | 2.4 |
| 3 | C1-S2-C3-C4 165°; C5-C6-C7-C8 108° | 26.0 |
| 4 | C1-S2-C3-C4 176°; C5-C6-C7-C8 123° | 26.1 |
| 5 | C1-S2-C3-C4 56°; C5-C6-C7-C8 110° | 28.5 |

CS[C@H]1CC[C@H](c2ccc(N)cc2)CC1

| conformer | shape | relative energy (kJ/mol) |
| --- | --- | --- |
| 1 | C1-S2-C3-C4 68°; C5-C6-C7-C8 -63°; C9-C10-N11-H27 -28°; S2 on C3 equatorial; C7 on C6 equatorial | 0.0 |
| 2 | C1-S2-C3-C4 -65°; C5-C6-C7-C8 116°; C9-C10-N11-H27 28°; S2 on C3 equatorial; C7 on C6 equatorial | 2.4 |
| 3 | C1-S2-C3-C4 72°; C5-C6-C7-C8 132°; C9-C10-N11-H27 -27° | 26.3 |
| 4 | C1-S2-C3-C4 59°; C5-C6-C7-C8 120°; C9-C10-N11-H27 27° | 26.8 |
| 5 | C1-S2-C3-C4 166°; C5-C6-C7-C8 -62°; C9-C10-N11-H27 156° | 28.4 |

CS[C@H]1CC[C@@H](c2ccc([N+](=O)[O-])cc2)CC1

| conformer | shape | relative energy (kJ/mol) |
| --- | --- | --- |
| 1 | C1-S2-C3-C4 70°; C5-C6-C7-C8 62°; C9-C10-N11-O12 0°; S2 on C3 axial; C7 on C6 equatorial | 0.0 |
| 2 | C1-S2-C3-C4 -40°; C5-C6-C7-C8 64°; C9-C10-N11-O12 -180°; S2 on C3 axial; C7 on C6 equatorial | 19.4 |
| 3 | C1-S2-C3-C4 165°; C5-C6-C7-C8 53°; C9-C10-N11-O12 -1° | 24.0 |
| 4 | C1-S2-C3-C4 72°; C5-C6-C7-C8 65°; C9-C10-N11-O12 0° | 25.0 |
| 5 | C1-S2-C3-C4 59°; C5-C6-C7-C8 34°; C9-C10-N11-O12 179° | 26.6 |

CS[C@H]1CC[C@H](c2ccc([N+](=O)[O-])cc2)CC1

| conformer | shape | relative energy (kJ/mol) |
| --- | --- | --- |
| 1 | C1-S2-C3-C4 69°; C5-C6-C7-C8 118°; C9-C10-N11-O12 -180°; S2 on C3 equatorial; C7 on C6 equatorial | 0.0 |
| 2 | C1-S2-C3-C4 -64°; C5-C6-C7-C8 118°; C9-C10-N11-O12 -1°; S2 on C3 equatorial; C7 on C6 equatorial | 2.5 |
| 3 | C1-S2-C3-C4 61°; C5-C6-C7-C8 113°; C9-C10-N11-O12 179° | 25.1 |
| 4 | C1-S2-C3-C4 165°; C5-C6-C7-C8 109°; C9-C10-N11-O12 1° | 25.5 |

C[Si](C)(C)[C@H]1CC[C@@H](C(=O)O)CC1

| conformer | shape | relative energy (kJ/mol) |
| --- | --- | --- |
| 1 | C1-Si2-C5-C6 57°; C7-C8-C9-O10 133°; C8-C9-O11-H29 -178°; Si2 on C5 equatorial; C9 on C8 axial | 0.0 |
| 2 | C1-Si2-C5-C6 177°; C7-C8-C9-O10 -2°; C8-C9-O11-H29 -2°; Si2 on C5 equatorial; C9 on C8 axial | 20.2 |
| 3 | C1-Si2-C5-C6 65°; C7-C8-C9-O10 30°; C8-C9-O11-H29 -176° | 20.6 |
| 4 | C1-Si2-C5-C6 -71°; C7-C8-C9-O10 15°; C8-C9-O11-H29 -177° | 20.7 |